## Effects of one substituent, computed (gas phase, 298.15 K, machine-learned potential, ±3 kJ/mol)

### Addition of hydrogen cyanide to the carbonyl group with C#N

{"substituent": "chloro", "molecule": "N#Cc1ccc(CC(Cl)C=O)cc1", "product": "N#Cc1ccc(CC(Cl)C(O)C#N)cc1", "reaction_enthalpy_kj_per_mol": -65}
{"substituent": "carboxy", "molecule": "N#Cc1ccc(CC(C=O)C(=O)O)cc1", "product": "N#Cc1ccc(CC(C(=O)O)C(O)C#N)cc1", "reaction_enthalpy_kj_per_mol": -63}
{"substituent": "cyclopropyl", "molecule": "N#Cc1ccc(CC(C=O)C2CC2)cc1", "product": "N#Cc1ccc(CC(C(O)C#N)C2CC2)cc1", "reaction_enthalpy_kj_per_mol": -61}
{"substituent": "methyl", "molecule": "CC(C=O)Cc1ccc(C#N)cc1", "product": "CC(Cc1ccc(C#N)cc1)C(O)C#N", "reaction_enthalpy_kj_per_mol": -59}
{"substituent": "2-thienyl", "molecule": "N#Cc1ccc(CC(C=O)c2cccs2)cc1", "product": "N#Cc1ccc(CC(c2cccs2)C(O)C#N)cc1", "reaction_enthalpy_kj_per_mol": -59}
{"substituent": "H", "molecule": "N#Cc1ccc(CCC=O)cc1", "product": "N#Cc1ccc(CCC(O)C#N)cc1", "reaction_enthalpy_kj_per_mol": -56}
{"substituent": "isopropenyl", "molecule": "C=C(C)C(C=O)Cc1ccc(C#N)cc1", "product": "C=C(C)C(Cc1ccc(C#N)cc1)C(O)C#N", "reaction_enthalpy_kj_per_mol": -53}

### Bond dissociation enthalpy

{"substituent": "4-aminophenyl", "molecule": "Nc1ccc(CC(=O)CC(O)C=O)cc1", "product": "[CH2]c1ccc(N)cc1 + O=[C]CC(O)C=O", "bond_dissociation_enthalpy_kj_per_mol": 306}
{"substituent": "acetamido", "molecule": "CC(=O)NCC(=O)CC(O)C=O", "product": "[CH2]NC(C)=O + O=[C]CC(O)C=O", "bond_dissociation_enthalpy_kj_per_mol": 332}
{"substituent": "phenoxy", "molecule": "O=CC(O)CC(=O)COc1ccccc1", "product": "O=[C]CC(O)C=O + [CH2]Oc1ccccc1", "bond_dissociation_enthalpy_kj_per_mol": 341}
{"substituent": "dimethylphosphino", "molecule": "CP(C)CC(=O)CC(O)C=O", "product": "[CH2]P(C)C + O=[C]CC(O)C=O", "bond_dissociation_enthalpy_kj_per_mol": 343}
{"substituent": "chloromethyl", "molecule": "O=CC(O)CC(=O)CCCl", "product": "O=[C]CC(O)C=O + [CH2]CCl", "bond_dissociation_enthalpy_kj_per_mol": 355}
{"substituent": "H", "molecule": "CC(=O)CC(O)C=O", "product": "[CH3] + O=[C]CC(O)C=O", "bond_dissociation_enthalpy_kj_per_mol": 362}
{"substituent": "trimethylsilyl", "molecule": "C[Si](C)(C)CC(=O)CC(O)C=O", "product": "[CH2][Si](C)(C)C + O=[C]CC(O)C=O", "bond_dissociation_enthalpy_kj_per_mol": 371}

### Hydrolysis of the C(=O)-O bond with O

{"substituent": "methylsulfonyl", "molecule": "CC(=O)OC(CC#N)CS(C)(=O)=O", "product": "CC(=O)O + CS(=O)(=O)CC(O)CC#N", "reaction_enthalpy_kj_per_mol": 2}
{"substituent": "dimethylamino", "molecule": "CC(=O)OC(CC#N)CN(C)C", "product": "CC(=O)O + CN(C)CC(O)CC#N", "reaction_enthalpy_kj_per_mol": 5}
{"substituent": "methoxymethyl", "molecule": "COCCC(CC#N)OC(C)=O", "product": "CC(=O)O + COCCC(O)CC#N", "reaction_enthalpy_kj_per_mol": 8}
{"substituent": "H", "molecule": "CC(=O)OC(C)CC#N", "product": "CC(=O)O + CC(O)CC#N", "reaction_enthalpy_kj_per_mol": 12}
{"substituent": "4-aminophenyl", "molecule": "CC(=O)OC(CC#N)Cc1ccc(N)cc1", "product": "CC(=O)O + N#CCC(O)Cc1ccc(N)cc1", "reaction_enthalpy_kj_per_mol": 13}
{"substituent": "allyl", "molecule": "C=CCCC(CC#N)OC(C)=O", "product": "C=CCCC(O)CC#N + CC(=O)O", "reaction_enthalpy_kj_per_mol": 13}